Conformers (computed, isolated molecules, atoms numbered as in the SMILES, hydrogens last, machine-learned potential, ±0.4 kJ/mol)

CN[C@H]1NC[C@H](C#N)S1

conformer	shape	ΔE (kJ/mol)
1	C1-N2-C3-N4 65°	0.00
2	C1-N2-C3-N4 88°	2.13
3	C1-N2-C3-N4 -48°	2.31
4	C1-N2-C3-N4 -65°	2.54
5	C1-N2-C3-N4 178°	3.03

CN[C@H]1NC[C@@H](C#N)S1

conformer	shape	ΔE (kJ/mol)
1	C1-N2-C3-N4 170°	0.00
2	C1-N2-C3-N4 -72°	2.77
3	C1-N2-C3-N4 79°	5.25
4	C1-N2-C3-N4 60°	7.17
5	C1-N2-C3-N4 88°	7.86

CN[C@H]1NC[C@H](C(=O)OC)[C@@H]2CCNC[C@H]12

conformer	shape	ΔE (kJ/mol)
1	C1-N2-C3-N4 70°; C5-C6-C7-O8 -8°; C6-C7-O9-C10 179°; N2 on C3 equatorial; C7 on C6 equatorial; C12 on C11 axial; C15 on C16 equatorial; C6 on C11 equatorial; C3 on C16 axial	0.00
2	C1-N2-C3-N4 72°; C5-C6-C7-O8 180°; C6-C7-O9-C10 -180°; N2 on C3 equatorial; C7 on C6 equatorial; C12 on C11 axial; C15 on C16 equatorial; C6 on C11 equatorial; C3 on C16 axial	3.61
3	C1-N2-C3-N4 70°; C5-C6-C7-O8 170°; C6-C7-O9-C10 -179°; N2 on C3 equatorial; C7 on C6 equatorial; C12 on C11 axial; C15 on C16 equatorial; C6 on C11 equatorial; C3 on C16 axial	3.70
4	C1-N2-C3-N4 71°; C5-C6-C7-O8 -158°; C6-C7-O9-C10 178°; N2 on C3 equatorial; C7 on C6 equatorial; C12 on C11 axial; C15 on C16 equatorial; C6 on C11 equatorial; C3 on C16 axial	12.47